## Bonds broken and formed, calculated (gas phase, 298.15 K, bond dissociation enthalpies in kcal/mol, machine-learned potential, ±0.5 kcal/mol)

CN(CBr)C(=O)CCC(=O)O + Cl (hydrogen chloride) -> CN(CBr)C(=O)CCCl + O=CO (formic acid); broken C-C in CN(CBr)C(=O)CCC(=O)O 94.6, Cl-H in Cl (hydrogen chloride) 103.0; formed C-Cl in CN(CBr)C(=O)CCCl 84.7, C-H in O=CO (formic acid) 98.4; ΔH 197.6 - 183.1 = 14.5 kcal/mol